Calculated geometry (isolated molecules, Å, at the energy minimum)

39
C11H18F3NO5S
C -0.04 4.03 0.76
C -0.71 1.42 -0.70
O 1.19 -0.65 0.68
H 0.36 3.98 -0.26
S -1.50 -3.04 0.71
O 2.29 0.16 -2.17
F 1.85 -3.42 -2.25
H -1.16 -3.56 -0.48
H 1.49 -0.96 2.67
H 0.32 -0.80 -3.11
H -0.51 0.76 -3.20
C 1.51 -1.54 1.75
C 0.24 -0.97 -0.25
H -0.40 2.30 -1.26
H 0.27 1.61 1.22
C -1.18 -1.29 0.32
H -0.43 5.02 0.94
C 1.72 -2.82 -1.07
O 1.91 1.76 -0.77
O 0.59 -2.10 -1.11
H 0.78 3.82 1.45
H 2.52 -1.92 1.59
O -1.11 3.12 0.95
C -1.49 -0.54 1.63
H -2.73 1.12 1.02
H -1.33 -0.63 -2.51
F 2.83 -2.14 -0.83
H -2.38 -1.01 2.06
C -0.72 1.76 0.79
C -1.77 0.95 1.52
N 1.57 0.77 -1.40
F 1.66 -3.80 -0.14
C -0.37 -0.14 -2.60
H -1.87 1.36 2.53
H 0.81 -2.37 1.82
H -1.90 -1.00 -0.44
C 0.14 0.26 -1.22
H -1.75 1.22 -1.00
H -0.69 -0.71 2.34

Structure: CO[C@H]1CC[C@H](S)[C@@](OC)(OC(F)(F)F)[C@](C)([N+](=O)[O-])C1

33
C9H19NO2S2
H -1.03 -1.58 1.34
H -3.42 0.88 -0.84
H -0.62 0.56 2.90
H -0.79 -1.14 -1.66
H -1.47 1.13 0.06
S 0.99 2.50 1.08
C -1.41 0.81 2.18
C 3.93 0.20 -0.76
O -1.86 2.14 2.36
H 0.16 3.10 0.21
H -2.90 -0.42 -1.95
H 1.15 0.20 1.28
S -3.08 -1.22 0.33
O 2.97 -0.73 -0.31
H 3.66 1.22 -0.49
N 1.00 0.58 -0.79
H -1.08 2.70 2.33
H -1.05 -2.66 -0.83
H 1.27 -2.72 -1.10
H 1.93 -0.69 -2.08
H -4.55 -0.40 -1.31
C -0.59 -1.67 -0.74
H 4.87 -0.06 -0.28
C 1.73 -0.64 -1.01
H 1.52 1.37 -1.13
C -0.93 0.49 0.76
C 0.92 -1.85 -0.56
H 1.15 -2.04 0.49
C -3.51 -0.18 -1.08
C 0.56 0.80 0.58
H -2.27 0.18 2.41
C -1.28 -0.99 0.45
H 4.06 0.14 -1.85

Structure: CO[C@H]1CC[C@H](SC)[C@@H](CO)[C@H](S)N1